Reaction enthalpies from bond strengths, computed (gas phase, 298.15 K, bond dissociation enthalpies in kcal/mol, ±0.6 kcal/mol)

C#CCC(=O)c1cccc(CN)c1 + hydrogen sulfide, S -> C#CCC(=O)c1cccc(S)c1 + methylamine, CN
Broken: C-C in C#CCC(=O)c1cccc(CN)c1 95.7, S-H in hydrogen sulfide, S 90.9
Formed: C-S in C#CCC(=O)c1cccc(S)c1 87.8, C-H in methylamine, CN 92.7
ΔH = 186.6 - 180.5 = 6.1 kcal/mol

C#CCC(=O)c1cccc(OC(C)=O)c1 + chlorine, ClCl -> CC(=O)Oc1cccc(C(=O)CCl)c1 + chloroacetylene, C#CCl
Broken: C-C in C#CCC(=O)c1cccc(OC(C)=O)c1 117.8, Cl-Cl in chlorine, ClCl 57.8
Formed: C-Cl in CC(=O)Oc1cccc(C(=O)CCl)c1 75.5, C-Cl in chloroacetylene, C#CCl 109.6
ΔH = 175.6 - 185.1 = -9.5 kcal/mol

C#CCC(=O)c1cccc([N+](=O)[O-])c1 + hydrogen bromide, Br -> C#CCBr + O=Cc1cccc([N+](=O)[O-])c1
Broken: C-C in C#CCC(=O)c1cccc([N+](=O)[O-])c1 72.5, Br-H in hydrogen bromide, Br 87.2
Formed: C-Br in C#CCBr 56.5, C-H in O=Cc1cccc([N+](=O)[O-])c1 91.6
ΔH = 159.7 - 148.1 = 11.6 kcal/mol

C#CCC(=O)c1ccccc1 + chlorine, ClCl -> chloromethylacetylene, C#CCCl + O=C(Cl)c1ccccc1
Broken: C-C in C#CCC(=O)c1ccccc1 71.3, Cl-Cl in chlorine, ClCl 57.8
Formed: C-Cl in chloromethylacetylene, C#CCCl 69.6, C-Cl in O=C(Cl)c1ccccc1 84.0
ΔH = 129.1 - 153.6 = -24.5 kcal/mol

C#Cc1cccc(C(=O)CBr)c1 + hydrogen bromide, Br -> C#Cc1cccc(Br)c1 + O=CCBr
Broken: C-C in C#Cc1cccc(C(=O)CBr)c1 97.0, Br-H in hydrogen bromide, Br 87.2
Formed: C-Br in C#Cc1cccc(Br)c1 81.8, C-H in O=CCBr 88.7
ΔH = 184.2 - 170.5 = 13.7 kcal/mol

C#Cc1cccc(C(=O)CC(C)=O)c1 + hydrogen sulfide, S -> CC(=O)CC(=O)c1cccc(S)c1 + acetylene, C#C
Broken: C-C in C#Cc1cccc(C(=O)CC(C)=O)c1 139.3, S-H in hydrogen sulfide, S 90.9
Formed: C-S in CC(=O)CC(=O)c1cccc(S)c1 87.8, C-H in acetylene, C#C 133.2
ΔH = 230.2 - 221.0 = 9.2 kcal/mol